Geometry (calculated, isolated molecules, Å, at the energy minimum)

C(=N/c1ccccc1)/[C@@H]1SCC[C@@]23CCCS[C@H]2CC[C@@H]13, C18H23NS2:

44
C(=N/c1ccccc1)/[C@@H]1SCC[C@@]23CCCS[C@H]2CC[C@@H]13 C18H23NS2
S 1.657 0.549 2.513
C 3.097 2.204 -1.676
H 1.603 4.204 -3.973
C 1.822 3.317 -3.396
C -1.433 -3.301 0.586
C 2.383 1.027 -1.901
C -0.156 0.422 0.379
H 3.370 4.251 -2.237
N 2.700 -0.151 -1.186
C 1.404 0.994 -2.894
S -3.558 -1.589 1.178
H -1.209 -1.808 2.828
H -0.686 2.018 1.751
H 3.872 2.215 -0.922
H 0.877 0.068 -3.085
H -1.026 2.392 0.068
H -0.540 -1.964 -0.847
H -3.045 -2.852 -0.785
H 0.841 -1.085 3.972
C 2.813 3.342 -2.421
C -0.690 -0.924 2.458
H 1.585 1.649 0.449
H -1.125 -4.178 0.011
H -3.218 1.518 0.382
C -0.500 -2.137 0.234
H -3.522 -3.871 0.573
C -0.868 -0.827 0.936
C 2.234 -0.317 -0.014
H -1.160 -0.068 2.944
C -2.472 1.010 0.989
C -2.311 -0.448 0.561
H 0.527 -2.432 0.456
H 0.357 2.106 -4.393
C -1.053 1.599 0.814
H -0.195 0.349 -0.713
C -2.901 -3.024 0.285
C 0.767 -0.979 2.891
H -2.370 -0.492 -0.533
H 2.525 -1.231 0.500
H 1.288 -1.829 2.448
H -1.329 -3.565 1.639
H -2.801 1.073 2.026
C 1.324 0.628 0.736
C 1.122 2.138 -3.630

Rotational constants (GHz): 0.447, 0.179, 0.159

C(=N/c1ccccc1)/[C@@H]1SCC[C@@]23CCCS[C@H]2CC[C@H]13, C18H23NS2:

44
C(=N/c1ccccc1)/[C@@H]1SCC[C@@]23CCCS[C@H]2CC[C@H]13 C18H23NS2
H -0.657 -3.157 -0.217
H 0.556 3.620 3.931
H 1.850 -0.224 1.116
H -0.647 0.214 2.275
C 3.287 1.836 1.868
C 1.618 0.946 -0.630
H -1.702 -0.216 -4.130
C -1.772 -0.852 -3.244
C -0.905 -1.116 -0.879
H -1.130 -3.045 -1.895
N 1.928 2.081 -0.141
H -3.194 -0.161 1.493
H 0.227 3.240 1.508
H 1.293 -3.681 -1.571
H -3.634 0.122 -2.712
H -2.218 -1.633 1.620
C 2.494 2.699 3.979
S -3.591 -1.778 -1.277
C -1.010 0.137 1.250
C -0.514 -2.576 -1.129
H 0.226 -0.404 -2.626
C -2.351 -0.812 -0.405
C 3.477 2.063 3.226
C -0.083 -0.705 0.374
H -1.469 -1.850 -3.561
S 2.213 -1.775 -0.593
H 4.396 1.743 3.696
H 2.645 2.876 5.034
H 1.540 0.896 -1.711
C -2.314 -0.672 1.110
C 0.946 -2.648 -1.590
H -2.555 0.208 -0.746
C 1.321 3.116 3.358
C 2.103 2.242 1.251
H -1.152 1.149 0.863
H -3.834 -1.383 -3.607
C -3.247 -0.892 -2.831
H -0.951 0.732 -2.006
H 1.025 -2.302 -2.619
H 4.052 1.351 1.276
H 0.009 -1.635 0.945
C 1.127 2.899 1.999
C 1.370 -0.323 0.141
C -0.772 -0.329 -2.195

Rotational constants (GHz): 0.507, 0.167, 0.146